## Computed reaction enthalpies from bond strengths (isolated molecules, 298.15 K, bond dissociation enthalpies in kJ/mol, machine-learned potential, ±1.8 kJ/mol)

N#CCC1C=C1C1CC1 + [H][H] (hydrogen) -> CC#N (acetonitrile) + C1=C(C2CC2)C1
Broken: C-C in N#CCC1C=C1C1CC1 353.0, H-H in [H][H] (hydrogen) 435.4
Formed: C-H in CC#N (acetonitrile) 403.1, C-H in C1=C(C2CC2)C1 406.0
ΔH = 788.4 - 809.1 = -20.7 kJ/mol

NC(=O)C1=CC1 + C (methane) -> CNC(=O)C1=CC1 + [H][H] (hydrogen)
Broken: N-H in NC(=O)C1=CC1 472.2, C-H in C (methane) 438.0
Formed: N-C in CNC(=O)C1=CC1 401.5, H-H in [H][H] (hydrogen) 435.4
ΔH = 910.2 - 836.9 = 73.3 kJ/mol

NC(=O)C1C=C1 + F (hydrogen fluoride) -> FC1C=C1 + NC=O (formamide)
Broken: C-C in NC(=O)C1C=C1 377.2, F-H in F (hydrogen fluoride) 570.3
Formed: C-F in FC1C=C1 499.7, C-H in NC=O (formamide) 392.6
ΔH = 947.5 - 892.3 = 55.2 kJ/mol